Computed isomers (isolated molecules, 298.15 K, ±0.013 eV):

C4H9NO2

isomer: ΔH relative to the lowest isomer listed (eV)
- CC[C@@H](O)C(N)=O: 0.000
- C[C@@H](CO)C(N)=O: 0.061
- CCOC(=O)NC: 0.079
- CNCC(=O)OC: 0.836
- NCCC(=O)CO: 0.883
- N/C=C(\O)CCO: 1.198
- COC/N=C/CO: 1.886
- OCCC/C=N\O: 2.356

C10H22

- CC[C@@H](C)CCC(C)(C)C: 0.000
- CC(C)CC[C@@H](C)C(C)C: 0.061
- CCCC[C@@H](C)C(C)(C)C: 0.094
- CC(C)CC(C)(C)C(C)C: 0.130
- CCCC(C)(C)C(C)(C)C: 0.135
- CCC(C)(C)CC(C)(C)C: 0.143

C9H7F2N5

- N#C[C@@H]1C[C@]1(N)C#Cc1ncnn1C(F)F: 0.000
- N#C[C@@H]1C[C@@]1(N)C#Cc1ncnn1C(F)F: 0.084

C10H10F3N

- NC/C=C/c1ccc(C(F)(F)F)cc1: 0.000
- NC/C=C\c1ccc(C(F)(F)F)cc1: 0.092